## Computed molecules in contact (isolated molecules, best geometry found, against the relaxed molecules far apart, machine-learned potential, ±0.4 kJ/mol)

pair,binding energy (kJ/mol)
CC(=O)[C@@H](C)O with Cl,29.4

16
CC(=O)[C@@H](C)O and Cl, binding energy 29.4 kJ/mol
C 1.6666 -0.8582 -1.1170
C 0.2869 -1.0113 -0.5505
O -0.3945 -1.9974 -0.7392
C -0.2779 0.1254 0.2843
C -0.2849 1.4445 -0.4695
O -1.5891 -0.2118 0.6852
H 1.6165 -0.2219 -2.0013
H 2.3329 -0.3772 -0.4029
H 2.0529 -1.8309 -1.4034
H 0.3573 0.2188 1.1739
H -0.7615 2.2024 0.1473
H -0.8481 1.3475 -1.3965
H 0.7281 1.7720 -0.6974
H -1.7409 -1.1081 0.3445
Cl -1.4623 0.4177 3.6902
H -1.6820 0.0886 2.4524